Conformers (calculated, gas phase, atoms numbered as in the SMILES, hydrogens last, machine-learned potential, ±0.1 kcal/mol)

C[P@@](CC(C)(C)C)N(C(=O)Nc1ncccn1)c1cc(NO)c[nH]1:

conformer: shape, relative energy (kcal/mol)
- 1: C1-P2-C3-C4 -163°; P2-C3-C4-C5 -55°; C1-P2-N8-C9 144°; P2-N8-C9-O10 145°; N8-C9-N11-C12 -43°; hydrogen bond N24-H···O10 2.21 Å, 0.00
- 2: C1-P2-C3-C4 -109°; P2-C3-C4-C5 -65°; C1-P2-N8-C9 -55°; P2-N8-C9-O10 -3°; N8-C9-N11-C12 178°, 2.35
- 3: C1-P2-C3-C4 176°; P2-C3-C4-C5 49°; C1-P2-N8-C9 -57°; P2-N8-C9-O10 3°; N8-C9-N11-C12 180°, 2.90
- 4: C1-P2-C3-C4 -103°; P2-C3-C4-C5 176°; C1-P2-N8-C9 129°; P2-N8-C9-O10 -167°; N8-C9-N11-C12 -180°, 2.90
- 5: C1-P2-C3-C4 173°; P2-C3-C4-C5 169°; C1-P2-N8-C9 -39°; P2-N8-C9-O10 148°; N8-C9-N11-C12 173°; hydrogen bond N24-H···O10 1.93 Å, 6.42

C[S@@](=O)C[C@@H](O)[C@@H](O)S:

- 1: C1-S2-C4-C5 -163°; S2-C4-C5-O6 73°; C4-C5-O6-H16 -52°; C4-C5-C7-O8 178°; C5-C7-O8-H18 50°; hydrogen bond O6-H···O3 1.89 Å, 0.00
- 2: C1-S2-C4-C5 -177°; S2-C4-C5-O6 -53°; C4-C5-O6-H16 98°; C4-C5-C7-O8 -78°; C5-C7-O8-H18 68°; hydrogen bond O6-H···O8 2.14 Å; hydrogen bond O8-H···O3 1.77 Å, 0.42
- 3: C1-S2-C4-C5 -160°; S2-C4-C5-O6 74°; C4-C5-O6-H16 -54°; C4-C5-C7-O8 178°; C5-C7-O8-H18 53°; hydrogen bond O6-H···O3 1.91 Å, 0.85
- 4: C1-S2-C4-C5 -49°; S2-C4-C5-O6 177°; C4-C5-O6-H16 168°; C4-C5-C7-O8 73°; C5-C7-O8-H18 -74°; hydrogen bond O8-H···O3 1.71 Å, 1.11
- 5: C1-S2-C4-C5 -164°; S2-C4-C5-O6 70°; C4-C5-O6-H16 -47°; C4-C5-C7-O8 -63°; C5-C7-O8-H18 -48°; hydrogen bond O6-H···O3 1.86 Å; hydrogen bond O8-H···O6 2.19 Å, 1.26

19
C[S@@](=O)C[C@@H](O)[C@@H](O)S conformer 1, 0.00 kcal/mol
C 1.1949 2.8173 -0.4848
S 1.2347 1.4568 0.6777
O 0.2146 1.7599 1.7270
C 0.4718 0.2236 -0.3996
C -0.0130 -0.9289 0.4691
O -1.1548 -0.5661 1.2158
C -0.4024 -2.1708 -0.3271
O -0.7806 -3.1868 0.5551
S -1.6552 -1.8123 -1.6054
H 1.6168 3.6824 0.0196
H 0.1602 3.0061 -0.7630
H 1.7978 2.5596 -1.3541
H -0.3680 0.6766 -0.9248
H 1.2293 -0.1009 -1.1158
H 0.7942 -1.2435 1.1436
H -0.9395 0.2634 1.6731
H 0.4595 -2.5384 -0.8821
H -1.4147 -2.7978 1.1675
H -2.4456 -1.1001 -0.7918

19
C[S@@](=O)C[C@@H](O)[C@@H](O)S conformer 2, 0.42 kcal/mol
C -1.7945 1.6834 1.6037
S -0.8158 1.4295 0.1253
O 0.5775 1.8251 0.5011
C -0.8878 -0.3745 0.1700
C -0.0852 -1.0598 -0.9414
O -0.4596 -0.5580 -2.2052
C 1.4447 -0.9959 -0.8223
O 1.9510 0.2468 -1.2082
S 1.9452 -1.5356 0.8457
H -1.8043 2.7543 1.7879
H -2.8077 1.3246 1.4333
H -1.3211 1.1628 2.4336
H -1.9419 -0.6233 0.0321
H -0.5658 -0.6951 1.1628
H -0.3638 -2.1147 -0.9123
H 0.2019 0.1055 -2.4385
H 1.8440 -1.7157 -1.5333
H 1.6650 0.9120 -0.5497
H 3.2183 -1.7715 0.5154

19
C[S@@](=O)C[C@@H](O)[C@@H](O)S conformer 3, 0.85 kcal/mol
C -2.6141 -0.0145 -1.7571
S -1.7582 -1.0093 -0.5392
O -0.9597 -2.0172 -1.2992
C -0.5800 0.2558 -0.0092
C 0.5928 -0.4463 0.6650
O 1.4206 -1.0818 -0.2817
C 1.4915 0.4984 1.4534
O 2.5175 -0.2199 2.0696
S 2.1143 1.8123 0.3382
H -3.3807 -0.6429 -2.2026
H -1.8954 0.2998 -2.5108
H -3.0711 0.8423 -1.2643
H -0.2341 0.8122 -0.8798
H -1.1045 0.9235 0.6772
H 0.2135 -1.1760 1.3925
H 0.8467 -1.6605 -0.8087
H 0.9195 0.9736 2.2469
H 2.9366 -0.7434 1.3766
H 2.5447 2.5939 1.3333

19
C[S@@](=O)C[C@@H](O)[C@@H](O)S conformer 4, 1.11 kcal/mol
C -0.4503 0.1786 -2.3547
S 0.8628 1.1396 -1.5993
O 0.2084 2.3068 -0.9286
C 1.3844 -0.0218 -0.3250
C 0.3799 -0.7009 0.6026
O 1.1947 -1.5571 1.3761
C -0.4169 0.2761 1.4784
O -1.3681 0.9730 0.7337
S -1.2702 -0.6139 2.8116
H -0.7899 0.7491 -3.2150
H -1.2590 0.0520 -1.6395
H -0.0472 -0.7797 -2.6785
H 1.9453 -0.7949 -0.8543
H 2.0993 0.5466 0.2727
H -0.3492 -1.2770 0.0212
H 0.6484 -1.8673 2.1100
H 0.2810 0.9411 1.9994
H -0.8967 1.6462 0.1961
H -2.1568 -1.1962 1.9934

C[S@@](=O)C[C@@H](O)[C@H](O)S:

- 1: C1-S2-C4-C5 176°; S2-C4-C5-O6 -74°; C4-C5-O6-H16 96°; C4-C5-C7-O8 39°; C5-C7-O8-H18 -74°; hydrogen bond O8-H···O3 1.90 Å, 0.00
- 2: C1-S2-C4-C5 -164°; S2-C4-C5-O6 72°; C4-C5-O6-H16 -49°; C4-C5-C7-O8 61°; C5-C7-O8-H18 173°; hydrogen bond O6-H···O3 1.91 Å, 0.48
- 3: C1-S2-C4-C5 -164°; S2-C4-C5-O6 72°; C4-C5-O6-H16 -51°; C4-C5-C7-O8 -169°; C5-C7-O8-H18 39°; hydrogen bond O6-H···O3 1.88 Å; hydrogen bond O8-H···O6 2.06 Å, 0.71
- 4: C1-S2-C4-C5 -65°; S2-C4-C5-O6 96°; C4-C5-O6-H16 173°; C4-C5-C7-O8 -173°; C5-C7-O8-H18 -169°; hydrogen bond O6-H···O8 2.16 Å, 1.61

19
C[S@@](=O)C[C@@H](O)[C@H](O)S conformer 1, 0.00 kcal/mol
C -2.6771 -0.1140 -0.9447
S -0.8986 0.0173 -1.0938
O -0.5983 1.4875 -1.0376
C -0.5161 -0.6129 0.5465
C 0.9752 -0.7646 0.8548
O 1.5319 -1.8647 0.1811
C 1.8339 0.5131 0.6953
O 1.1663 1.6496 1.1407
S 2.5811 0.6939 -0.9752
H -2.9967 0.4395 -0.0637
H -2.9559 -1.1638 -0.8778
H -3.1001 0.3290 -1.8422
H -0.9940 0.0712 1.2499
H -0.9698 -1.6019 0.6232
H 1.0103 -1.0043 1.9204
H 1.9282 -1.5237 -0.6332
H 2.7103 0.3818 1.3283
H 0.4844 1.8600 0.4805
H 1.4848 1.2071 -1.5524

19
C[S@@](=O)C[C@@H](O)[C@H](O)S conformer 2, 0.48 kcal/mol
C 2.5073 -1.7821 0.0817
S 1.0679 -1.3861 1.0705
O 1.5151 -0.3966 2.0979
C 0.1985 -0.4305 -0.1842
C -0.8973 0.3768 0.4999
O -0.3737 1.4426 1.2528
C -1.8708 0.9856 -0.4963
O -2.4755 -0.0748 -1.1913
S -1.0744 2.0993 -1.7099
H 2.1977 -2.3818 -0.7727
H 3.1833 -2.3517 0.7137
H 2.9760 -0.8533 -0.2362
H 0.9044 0.2403 -0.6732
H -0.2267 -1.1319 -0.9036
H -1.4953 -0.2949 1.1311
H 0.3396 1.0738 1.7982
H -2.5979 1.5712 0.0666
H -3.1767 0.2835 -1.7405
H -0.7013 3.0108 -0.8045

19
C[S@@](=O)C[C@@H](O)[C@H](O)S conformer 3, 0.71 kcal/mol
C 0.9458 2.8964 0.7676
S -0.1896 2.0228 -0.3060
O 0.4466 1.9766 -1.6572
C 0.0528 0.3844 0.4098
C -0.4844 -0.6567 -0.5641
O 0.3568 -0.7671 -1.6940
C -0.5087 -2.0562 0.0471
O -0.7650 -3.0134 -0.9447
S -1.8026 -2.1227 1.3082
H 0.9415 3.9383 0.4593
H 1.9389 2.4688 0.6460
H 0.5992 2.8093 1.7961
H 1.1213 0.2243 0.5640
H -0.4804 0.3595 1.3606
H -1.5064 -0.3963 -0.8706
H 0.5000 0.1322 -2.0328
H 0.4534 -2.2468 0.5307
H -0.2716 -2.7243 -1.7229
H -1.3475 -3.2290 1.9029

19
C[S@@](=O)C[C@@H](O)[C@H](O)S conformer 4, 1.61 kcal/mol
C -1.9679 -0.1589 1.9291
S -1.1673 -1.5692 1.1625
O -1.8388 -1.7796 -0.1462
C 0.4270 -0.7886 0.7829
C 0.2963 0.3263 -0.2343
O 0.2082 1.5487 0.4799
C 1.4682 0.3912 -1.2075
O 1.2527 1.5710 -1.9566
S 1.6117 -1.0842 -2.2425
H -1.9830 0.6769 1.2354
H -1.4284 0.1074 2.8363
H -2.9775 -0.4810 2.1714
H 0.8683 -0.4198 1.7086
H 1.0278 -1.6081 0.3924
H -0.6073 0.1632 -0.8350
H 0.2317 2.2527 -0.1758
H 2.4127 0.4482 -0.6574
H 1.8580 1.5720 -2.7015
H 0.3076 -1.1680 -2.5417

COCc1cc(C)[nH]n1:

- 1: C1-O2-C3-C4 68°; O2-C3-C4-C5 60°, 0.00
- 2: C1-O2-C3-C4 180°; O2-C3-C4-C5 0°, 1.16

19
COCc1cc(C)[nH]n1 conformer 1, 0.00 kcal/mol
C 0.2637 -2.7894 -0.7793
O -0.9771 -2.1955 -1.0958
C -1.5078 -1.4661 -0.0046
C -0.7006 -0.2530 0.3254
C -0.4163 0.8578 -0.5002
C 0.3825 1.6802 0.2605
C 1.0188 2.9947 -0.0305
N 0.5281 1.0474 1.4500
N -0.1173 -0.1339 1.5130
H 1.0152 -2.0387 -0.5235
H 0.1615 -3.4801 0.0633
H 0.5869 -3.3379 -1.6590
H -1.5702 -2.0952 0.8889
H -2.5147 -1.1841 -0.3069
H -0.7436 1.0260 -1.5109
H 0.7572 3.3119 -1.0362
H 0.6825 3.7634 0.6646
H 2.1049 2.9317 0.0320
H 1.0464 1.3609 2.2491

19
COCc1cc(C)[nH]n1 conformer 2, 1.16 kcal/mol
C 1.7255 2.3031 2.0809
O 1.2667 1.2833 1.2266
C -0.1240 1.3798 1.0236
C -0.5491 0.2786 0.1099
C 0.2530 -0.7139 -0.4885
C -0.6199 -1.4731 -1.2377
C -0.4045 -2.6664 -2.1020
N -1.8395 -0.9169 -1.0536
N -1.8242 0.1546 -0.2342
H 1.5263 3.2924 1.6572
H 2.7974 2.1727 2.1972
H 1.2460 2.2411 3.0628
H -0.3779 2.3512 0.5837
H -0.6546 1.3027 1.9796
H 1.3135 -0.8478 -0.3815
H -0.9578 -3.5303 -1.7344
H 0.6512 -2.9227 -2.1125
H -0.7158 -2.4763 -3.1289
H -2.7124 -1.2121 -1.4481

CC(=O)/N=C/OC(F)(F)F:

- 1: C1-C2-N4-C5 179°; N4-C5-O6-C7 0°; C5-O6-C7-F8 62°, 0.00
- 2: C1-C2-N4-C5 180°; N4-C5-O6-C7 -180°; C5-O6-C7-F8 -60°, 0.73

14
CC(=O)/N=C/OC(F)(F)F conformer 1, 0.00 kcal/mol
C -1.0134 -1.2515 -1.9631
C 0.2610 -0.9986 -1.2257
O 1.3260 -1.4810 -1.5201
N 0.0687 -0.0997 -0.1147
C 1.1179 0.1252 0.5473
O 1.1622 0.9407 1.6279
C 0.0144 1.5702 2.0481
F -0.9203 0.7099 2.4070
F -0.4729 2.3805 1.1270
F 0.3576 2.2858 3.1021
H -1.7529 -1.6516 -1.2709
H -0.8442 -1.9379 -2.7849
H -1.4046 -0.3028 -2.3284
H 2.1005 -0.2891 0.3484

14
CC(=O)/N=C/OC(F)(F)F conformer 2, 0.73 kcal/mol
C 0.7036 0.5893 2.7862
C 0.2911 0.8509 1.3745
O 0.0538 1.9459 0.9277
N 0.2062 -0.3653 0.6036
C -0.1437 -0.1813 -0.5919
O -0.2532 -1.2716 -1.3971
C -0.6300 -1.0221 -2.6834
F -1.8176 -0.4290 -2.7398
F -0.6925 -2.1745 -3.3074
F 0.2415 -0.2347 -3.3044
H 1.6583 0.0653 2.7883
H 0.7746 1.5210 3.3356
H -0.0227 -0.0765 3.2503
H -0.3694 0.7825 -1.0420

CC(=O)/N=C\OC(F)(F)F:

- 1: C1-C2-N4-C5 -95°; N4-C5-O6-C7 179°; C5-O6-C7-F8 61°, 0.00
- 2: C1-C2-N4-C5 -98°; N4-C5-O6-C7 -178°; C5-O6-C7-F8 61°, 0.85

14
CC(=O)/N=C\OC(F)(F)F conformer 1, 0.00 kcal/mol
C -0.1718 1.2437 2.0222
C 0.0716 -0.2046 1.7154
O -0.5008 -1.1266 2.2316
N 1.1345 -0.4243 0.7967
C 0.9070 -0.5555 -0.4240
O -0.3739 -0.4608 -0.9381
C -0.4870 -0.5975 -2.2856
F -0.0537 -1.7842 -2.6973
F 0.2182 0.3294 -2.9316
F -1.7549 -0.4670 -2.5985
H 0.7525 1.7082 2.3604
H -0.9384 1.3266 2.7849
H -0.4892 1.7580 1.1153
H 1.6860 -0.7453 -1.1511

14
CC(=O)/N=C\OC(F)(F)F conformer 2, 0.85 kcal/mol
C 0.0710 -1.4805 -1.9216
C -0.5523 -1.5092 -0.5525
O -0.4652 -2.4379 0.2057
N -1.3497 -0.3789 -0.2361
C -0.8927 0.5678 0.4378
O 0.4237 0.5883 0.8606
C 0.7901 1.6563 1.6170
F 0.0830 1.7281 2.7396
F 0.6146 2.8032 0.9629
F 2.0616 1.5225 1.9136
H -0.1525 -0.5625 -2.4561
H -0.2926 -2.3346 -2.4885
H 1.1471 -1.5899 -1.8045
H -1.4861 1.4271 0.7221